# Geometry and vibrations, computed (isolated molecules, Å, at the energy minimum)

## Cc1ccc(C2=C[C@H]2[C@H]2CO2)cc1, C12H12O

25
Cc1ccc(C2=C[C@H]2[C@H]2CO2)cc1 C12H12O
C 1.3020 2.0261 -1.5741
O -1.0747 2.3300 -2.2483
C 0.4815 -1.9331 1.6639
H -1.1610 -1.9800 4.1763
H 3.2416 0.5966 -2.1000
H 0.9069 -2.8460 2.0602
C -0.6615 1.1984 -3.0203
H 0.5616 2.9652 -3.4201
H -0.6470 0.2600 -2.4789
C 2.3252 0.9209 -1.6452
H -1.3325 -3.3442 3.0792
H -1.0344 1.3048 0.2104
C 1.1788 -1.2099 0.7098
C -0.6107 0.4034 0.6340
H 1.5683 2.9437 -1.0519
H -2.5722 -2.0877 3.1305
H 2.1445 -1.5516 0.3622
C 0.6393 -0.0295 0.1880
C 1.3461 0.7355 -0.8097
H -2.2724 0.0100 1.9264
C -0.7674 -1.5032 2.1221
C -1.5012 -2.2735 3.1822
H -1.0612 1.1617 -4.0253
C 0.3024 2.2336 -2.6614
C -1.3018 -0.3311 1.5900

Frequencies (harmonic, cm-1): 35, 49, 57, 72, 107, 148, 241, 254, 321, 350, 395, 417, 466, 490, 513, 620, 653, 676, 694, 736, 806, 817, 837, 850, 859, 902, 971, 975, 994, 1001, 1011, 1027, 1040, 1060, 1064, 1111, 1129, 1159, 1168, 1191, 1203, 1238, 1248, 1297, 1316, 1340, 1387, 1418, 1437, 1440, 1496, 1500, 1534, 1546, 1613, 1658, 1808, 3038, 3074, 3105, 3109, 3127, 3129, 3172, 3174, 3190, 3192, 3202, 3286
Zero-point energy: 535.6 kJ/mol
Entropy at 298.15 K (vibrations below 60 cm^-1 counted as 60): 460.9 J/(mol K)
Rotational constants (GHz): 1.834, 0.450, 0.386

## C[C@H](CCN)CCc1ccccc1, C12H19N

32
C[C@H](CCN)CCc1ccccc1 C12H19N
C 0.8509 1.1286 0.2430
H 2.7726 0.8284 1.1989
N 0.3693 0.7679 -2.7747
H -1.5634 -0.6020 -1.1067
C 2.2907 1.5408 0.5294
H 2.3178 2.5223 1.0077
H -1.9459 0.9246 0.7660
H 0.3036 3.1185 -0.3350
H -0.6198 -4.2017 2.1426
C -1.3050 0.3544 1.4388
C -0.9697 -3.7206 0.0795
C -0.9477 -2.1009 1.8628
H -1.7829 0.3774 2.4197
H -1.3576 -2.9288 -1.8785
H 0.8627 0.1316 -0.2074
H -0.0525 2.0261 1.9739
H -0.8938 1.9072 -0.7721
H -0.8780 -4.7425 -0.2605
H 2.8880 1.5979 -0.3801
H 0.6401 0.7725 -3.7488
C -1.2409 -2.7024 -0.8276
C 0.1783 2.1037 -0.7258
C -1.3658 -1.3881 -0.3887
H 0.2188 2.8317 -2.7343
H 0.6680 0.4535 2.2718
H 0.8871 0.0156 -2.3391
C -1.2202 -1.0704 0.9623
C 0.7062 2.0501 -2.1512
C -0.8244 -3.4160 1.4288
C 0.0712 1.0228 1.5538
H 1.7799 2.2682 -2.1640
H -0.8378 -1.8704 2.9154

Frequencies (harmonic, cm-1): 26, 38, 50, 75, 130, 162, 196, 218, 241, 284, 311, 350, 379, 399, 412, 456, 504, 509, 584, 628, 713, 749, 769, 783, 840, 851, 865, 883, 907, 935, 961, 983, 990, 1002, 1006, 1018, 1029, 1051, 1086, 1102, 1116, 1137, 1158, 1172, 1178, 1201, 1219, 1233, 1245, 1278, 1327, 1336, 1344, 1356, 1366, 1377, 1398, 1406, 1414, 1430, 1477, 1485, 1488, 1500, 1505, 1507, 1525, 1534, 1632, 1654, 1661, 2993, 3010, 3018, 3026, 3034, 3045, 3058, 3074, 3083, 3096, 3100, 3111, 3164, 3172, 3183, 3192, 3204, 3503, 3586
Zero-point energy: 758.4 kJ/mol
Entropy at 298.15 K (vibrations below 60 cm^-1 counted as 60): 482.2 J/(mol K)
Rotational constants (GHz): 1.184, 0.498, 0.411

## CC(=O)NCC(N)CNC(C)=O, C7H15N3O2

27
CC(=O)NCC(N)CNC(C)=O C7H15N3O2
H -1.7473 -0.5091 -0.3340
H -2.8308 4.1871 -1.8565
H 2.3612 -4.5822 1.8764
C 0.1827 0.0629 -0.0232
C 2.2366 -2.6421 1.0275
H -1.5568 0.3751 0.9983
O 3.2985 -2.4083 0.4729
C 0.9662 -1.1649 -0.4646
H 0.2187 -2.2604 1.1510
C 0.1263 1.0689 -1.1719
C -2.5807 3.7168 -0.9076
H -3.5065 3.5590 -0.3612
H 0.4661 -1.6166 -1.3274
H 2.9151 -3.2901 2.9314
H -0.1708 3.0553 -0.4735
N -1.1290 -0.3652 0.4581
N 1.0573 -2.1142 0.6159
C 2.1479 -3.5701 2.2147
H 1.1725 -3.5551 2.6958
N -0.6407 2.2560 -0.8553
H 1.1358 1.3703 -1.4538
H -0.3462 0.6015 -2.0366
H 0.7075 0.5132 0.8233
H -1.9325 4.3814 -0.3407
C -1.9522 2.3760 -1.1944
O -2.5809 1.4636 -1.7046
H 1.9821 -0.9087 -0.7598

Frequencies (harmonic, cm-1): 12, 43, 55, 58, 60, 70, 97, 116, 219, 235, 262, 274, 294, 322, 420, 428, 447, 497, 532, 565, 627, 640, 652, 659, 848, 862, 919, 943, 977, 1006, 1011, 1034, 1059, 1060, 1092, 1131, 1163, 1178, 1215, 1260, 1270, 1298, 1307, 1354, 1396, 1405, 1410, 1417, 1430, 1476, 1480, 1481, 1495, 1496, 1508, 1555, 1557, 1670, 1739, 1744, 3014, 3044, 3051, 3057, 3058, 3107, 3118, 3138, 3140, 3152, 3152, 3487, 3572, 3633, 3663
Zero-point energy: 611.4 kJ/mol
Entropy at 298.15 K (vibrations below 60 cm^-1 counted as 60): 515.5 J/(mol K)
Rotational constants (GHz): 2.955, 0.315, 0.304

## CS(=O)(=O)[C@H](Cl)CCc1ccc([N+](=O)[O-])cc1, C10H12ClNO4S

29
CS(=O)(=O)[C@H](Cl)CCc1ccc([N+](=O)[O-])cc1 C10H12ClNO4S
C 1.0711 -2.6182 0.8446
H 0.6466 -1.1687 2.3547
H -1.7907 -0.1740 2.4389
C 0.6488 -3.1463 -0.3666
O 1.7968 2.8241 0.6086
O 1.0336 -4.6808 -2.0424
H -2.5451 0.1478 0.8870
C -1.5846 0.0424 1.3901
C -0.8138 -1.0959 0.7788
H 1.6002 4.4925 -1.6413
C 0.9106 3.6527 -1.6912
N 1.4215 -4.2384 -0.9714
H 0.1069 1.2925 1.8950
H -1.4177 2.1679 1.7649
H 1.9540 -3.0132 1.3213
H -0.0097 3.9395 -2.1885
H -0.7708 -3.1237 -1.9621
C 0.3313 -1.5902 1.4091
O -0.2017 4.3013 0.5712
S 0.5741 3.2492 -0.0087
Cl -1.8734 2.0474 -1.1065
O 2.4049 -4.6380 -0.3665
H 0.1586 0.9995 -0.5798
C -0.4784 -2.6816 -1.0229
C -0.4441 1.7631 -0.0902
C -0.8219 1.3679 1.3262
C -1.2049 -1.6504 -0.4399
H -2.0880 -1.2723 -0.9374
H 1.3856 2.8039 -2.1752

Frequencies (harmonic, cm-1): 20, 26, 29, 56, 56, 99, 126, 156, 187, 198, 239, 256, 267, 297, 347, 350, 362, 398, 418, 433, 504, 518, 529, 550, 629, 641, 682, 708, 759, 771, 784, 814, 852, 856, 870, 903, 971, 973, 983, 986, 998, 1030, 1036, 1098, 1122, 1134, 1180, 1183, 1199, 1206, 1235, 1242, 1316, 1330, 1344, 1353, 1373, 1385, 1387, 1395, 1449, 1457, 1463, 1485, 1498, 1536, 1587, 1650, 1655, 3054, 3058, 3065, 3098, 3107, 3117, 3167, 3182, 3188, 3189, 3234, 3235
Zero-point energy: 572.0 kJ/mol
Entropy at 298.15 K (vibrations below 60 cm^-1 counted as 60): 551.8 J/(mol K)
Rotational constants (GHz): 0.740, 0.176, 0.170

## C[C@H]1CC[C@]2(C(N)=O)C[C@]12S(N)(=O)=O, C8H14N2O3S

28
C[C@H]1CC[C@]2(C(N)=O)C[C@]12S(N)(=O)=O C8H14N2O3S
C 1.7338 1.2852 1.2311
H 1.3670 -1.0816 2.4095
S -0.7484 -0.7119 1.8628
H 1.5922 2.3846 -1.1183
O -0.8452 0.1311 3.0098
H 2.3624 2.1720 1.1599
H -1.9268 1.3977 -0.9008
O -1.7936 -1.6189 1.5057
H 1.5826 1.0760 2.2892
O 0.5872 -2.4148 -0.7891
H 0.8195 -2.1292 1.1961
H -0.1383 2.5515 -1.3315
H -1.4878 -3.3164 -1.8197
C -0.5109 0.3322 0.4551
H 2.2730 0.4549 0.7719
C -0.3921 -1.7654 -1.1298
H -2.2907 -1.7899 -1.8791
C 0.6387 1.8812 -0.9675
C -0.4423 -0.2768 -0.9289
H -2.5340 -0.1895 -0.2186
N -1.4435 -2.3139 -1.7725
H -0.1038 2.3635 1.0302
C 0.4093 1.5467 0.5212
C -1.6898 0.4278 -0.4885
C 0.5712 0.5409 -1.7110
H 1.5280 0.0190 -1.6734
N 0.5919 -1.6132 2.0439
H 0.2905 0.6574 -2.7577

Frequencies (harmonic, cm-1): 70, 87, 103, 159, 185, 198, 202, 264, 279, 299, 326, 336, 368, 396, 400, 428, 442, 473, 487, 531, 546, 591, 611, 624, 688, 723, 738, 786, 822, 864, 896, 914, 931, 957, 982, 996, 1052, 1063, 1086, 1098, 1113, 1136, 1138, 1183, 1202, 1209, 1243, 1256, 1309, 1330, 1344, 1350, 1376, 1404, 1413, 1441, 1485, 1500, 1505, 1521, 1530, 1614, 1628, 1737, 3033, 3056, 3063, 3074, 3100, 3112, 3116, 3121, 3145, 3239, 3442, 3601, 3628, 3738
Zero-point energy: 606.7 kJ/mol
Entropy at 298.15 K (vibrations below 60 cm^-1 counted as 60): 470.6 J/(mol K)
Rotational constants (GHz): 0.797, 0.735, 0.518

## CS[C@H](Oc1cc([N+](=O)[O-])nn1C)n1ccnn1, C8H10N6O3S

28
CS[C@H](Oc1cc([N+](=O)[O-])nn1C)n1ccnn1 C8H10N6O3S
N 0.5573 1.3542 0.9079
H -0.0682 3.1815 1.6350
H -0.1109 -0.9207 -4.1259
C 2.1965 0.1404 1.3702
C -1.0310 -0.2063 -1.4876
N -1.8704 -0.3154 -0.3307
H 0.9411 -2.3019 -3.7717
O 3.9435 -1.2848 1.5916
C -1.6992 -1.0298 0.8103
H 1.3317 -0.7061 -3.0991
H -0.8781 -1.7091 0.9495
S -0.4373 -1.8498 -1.9256
O 3.4652 0.0077 3.2742
N 1.4275 1.0864 1.8856
C -2.7524 -0.6516 1.5969
H -1.6339 0.2189 -2.2844
C 1.8566 -0.2272 0.0644
H -0.8799 2.6316 0.1462
C 0.7792 0.5912 -0.1942
C -0.4940 2.3307 1.1145
H -1.2958 1.8961 1.7072
N 3.2830 -0.4137 2.1474
C 0.5255 -1.3801 -3.3735
N -3.5023 0.2638 0.9168
H -3.0183 -0.9749 2.5858
O 0.0121 0.7544 -1.2974
N -2.9675 0.4721 -0.2443
H 2.3203 -0.9574 -0.5692

Frequencies (harmonic, cm-1): 28, 45, 55, 68, 79, 89, 107, 114, 143, 154, 166, 194, 214, 240, 261, 332, 358, 389, 412, 459, 555, 603, 636, 643, 656, 699, 711, 738, 761, 769, 796, 807, 836, 843, 871, 887, 955, 974, 985, 997, 1014, 1039, 1075, 1081, 1128, 1128, 1155, 1174, 1199, 1272, 1319, 1334, 1338, 1364, 1372, 1386, 1438, 1459, 1474, 1478, 1488, 1491, 1493, 1510, 1527, 1537, 1584, 1608, 3055, 3071, 3138, 3150, 3157, 3160, 3185, 3276, 3294, 3307
Zero-point energy: 531.6 kJ/mol
Entropy at 298.15 K (vibrations below 60 cm^-1 counted as 60): 561.2 J/(mol K)
Rotational constants (GHz): 0.550, 0.304, 0.237